**Calculated bonds broken and formed (isolated molecules, 298.15 K, bond dissociation enthalpies in kcal/mol, ±0.5 kcal/mol)**

NC(Cl)C(=O)OCC(F)(F)F + hydrogen sulfide, S -> NC(S)C(=O)OCC(F)(F)F + hydrogen chloride, Cl
Broken: C-Cl in NC(Cl)C(=O)OCC(F)(F)F 65.1, S-H in hydrogen sulfide, S 90.9
Formed: C-S in NC(S)C(=O)OCC(F)(F)F 54.4, Cl-H in hydrogen chloride, Cl 103.0
ΔH = 156.0 - 157.4 = -1.4 kcal/mol

C=C(C)CC=S + methane, C -> C=C(C)CC + C=S
Broken: C-C in C=C(C)CC=S 71.8, C-H in methane, C 104.7
Formed: C-C in C=C(C)CC 76.5, C-H in C=S 92.0
ΔH = 176.5 - 168.5 = 8.0 kcal/mol

CCC1CC(C(C)=O)OC1=O + ammonia, N -> acetamide, CC(N)=O + CCC1CCOC1=O
Broken: C-C in CCC1CC(C(C)=O)OC1=O 80.7, N-H in ammonia, N 107.2
Formed: C-N in acetamide, CC(N)=O 98.0, C-H in CCC1CCOC1=O 97.1
ΔH = 187.9 - 195.1 = -7.2 kcal/mol

OCCPCCO + hydrogen fluoride, F -> OCF + CPCCO
Broken: C-C in OCCPCCO 83.2, F-H in hydrogen fluoride, F 136.3
Formed: C-F in OCF 116.6, C-H in CPCCO 97.3
ΔH = 219.5 - 213.9 = 5.6 kcal/mol

[N-]=[N+]=CC(=O)Cc1ccco1 + hydrogen fluoride, F -> O=C(F)Cc1ccco1 + diazomethane, C=[N+]=[N-]
Broken: C-C in [N-]=[N+]=CC(=O)Cc1ccco1 90.8, F-H in hydrogen fluoride, F 136.3
Formed: C-F in O=C(F)Cc1ccco1 121.4, C-H in diazomethane, C=[N+]=[N-] 98.3
ΔH = 227.1 - 219.7 = 7.4 kcal/mol